# Acidities (calculated, gas phase, 298.15 K, ±0.02 eV)

## COCCC(=S)OCC(C)=O

ion formed: atom; deprotonation enthalpy (eV)
- COCCC(=S)O[CH-]C(C)=O: C; 15.259
- [CH2-]C(=O)COC(=S)CCOC: C; 15.488

## O=Cn1cnnc1NO

- O=Cn1cnnc1[N-]O: N; 14.443
- O=Cn1cnnc1N[O-]: O; 14.742

## Sc1c(Cl)cccc1Br

- [S-]c1c(Cl)cccc1Br: S; 14.388

## COC1CC(C#N)CCC1=O

- COC1CC(C#N)C[CH-]C1=O: C; 15.304
- CO[C-]1CC(C#N)CCC1=O: C; 15.406
- COC1C[C-](C#N)CCC1=O: C; 15.788